# Proton affinities of OCCNCS, calculated (isolated molecules, 298.15 K, ±0.4 kcal/mol)

| ion formed | atom | proton affinity (kcal/mol) |
| --- | --- | --- |
| OCC[NH2+]CS | N | 222.3 |